Calculated conformers of NC(=O)c1ccc(NO)cc1 (gas phase, atoms numbered as in the SMILES, hydrogens last, from a machine-learned potential, ±0.1 kcal/mol)

conformer	shape	ΔE (kcal/mol)
1	H12-N1-C2-O3 10°; N1-C2-C4-C5 163°; C6-C7-N8-O9 -159°; C7-N8-O9-H17 -123°	0.00
2	H12-N1-C2-O3 -158°; N1-C2-C4-C5 16°; C6-C7-N8-O9 -27°; C7-N8-O9-H17 -54°	2.59

19
NC(=O)c1ccc(NO)cc1 conformer 1, 0.00 kcal/mol
N -3.1506 1.2247 -0.6608
C -2.5194 0.7967 0.4758
O -3.0817 0.7893 1.5552
C -1.1183 0.3140 0.3108
C -0.3267 0.2191 1.4571
C 0.9823 -0.2158 1.3740
C 1.5216 -0.5823 0.1370
N 2.8307 -1.1025 0.1187
O 3.4339 -0.9928 -1.1616
C 0.7399 -0.5052 -1.0102
C -0.5724 -0.0548 -0.9156
H -4.0367 1.6751 -0.5146
H -2.6066 1.5310 -1.4448
H -0.7621 0.4940 2.4068
H 1.5910 -0.2857 2.2663
H 3.4281 -0.5863 0.7512
H 3.6635 -1.9016 -1.3688
H 1.1577 -0.7901 -1.9623
H -1.1740 -0.0269 -1.8140

19
NC(=O)c1ccc(NO)cc1 conformer 2, 2.59 kcal/mol
N 0.3974 3.2852 -0.7997
C 0.2860 2.6031 0.3812
O 0.2978 3.1765 1.4546
C 0.1835 1.1188 0.2808
C 0.5200 0.4002 -0.8629
C 0.4137 -0.9859 -0.8963
C -0.0422 -1.6673 0.2298
N -0.1027 -3.0660 0.2628
O -0.2548 -3.6761 -0.9971
C -0.3774 -0.9531 1.3858
C -0.2552 0.4226 1.4095
H 0.0647 2.8695 -1.6489
H 0.3364 4.2852 -0.7249
H 0.9093 0.9080 -1.7349
H 0.7081 -1.5394 -1.7745
H -0.8271 -3.4093 0.8794
H -1.0339 -3.2740 -1.4054
H -0.7237 -1.4848 2.2629
H -0.5000 0.9867 2.2978